**Bond dissociation enthalpies of CC(=O)NN1CCC(C(C)(C)C)CC1=O, calculated (gas phase, 298.15 K, ±0.6 kcal/mol)**

| bond | radicals formed | bond dissociation enthalpy (kcal/mol) |
| --- | --- | --- |
| C-C | [CH3] + CC(C)(C)C1CCN(N[C]=O)C(=O)C1 | 89.4 |
| C-N | C[C]=O + CC(C)(C)C1CCN([NH])C(=O)C1 | 75.6 |
| N-N | CC([NH])=O + CC(C)(C)C1CC[N]C(=O)C1 | 81.9 |
| C-C | CC(=O)NN1CC[CH]CC1=O + C[C](C)C | 84.5 |
| C-C | C[C](C)C1CCN(NC(C)=O)C(=O)C1 + [CH3] | 86.1 |
| C-H | [CH2]C(=O)NN1CCC(C(C)(C)C)CC1=O + [H] | 98.3 |
| N-H | CC(=O)[N]N1CCC(C(C)(C)C)CC1=O + [H] | 96.0 |
| C-H | CC(=O)NN1[CH]CC(C(C)(C)C)CC1=O + [H] | 93.5 |
| C-H | CC(=O)NN1C[CH]C(C(C)(C)C)CC1=O + [H] | 99.5 |
| C-H | CC(=O)NN1CC[C](C(C)(C)C)CC1=O + [H] | 97.4 |
| C-H | [CH2]C(C)(C)C1CCN(NC(C)=O)C(=O)C1 + [H] | 101.8 |
| C-H | CC(=O)NN1CCC(C(C)(C)C)[CH]C1=O + [H] | 93.3 |